Enthalpies of homolysis of CC(C)(C)CC=CCCN (calculated, isolated molecules, 298.15 K, ±0.5 kcal/mol)

bond: radicals formed, enthalpy of homolysis (kcal/mol)
C-C: [CH2]C=CCC(C)(C)C + [CH2]N, 68.2
C-C: C[C](C)C + [CH2]C=CCCN, 72.5
C-H: CC(C)(C)[CH]C=CCCN + [H], 86.0
C-H: CC(C)(C)CC=C[CH]CN + [H], 86.1
C-N: [CH2]CC=CCC(C)(C)C + [NH2], 86.5
C-C: [CH3] + C[C](C)CC=CCCN, 87.5
C-H: CC(C)(C)CC=CC[CH]N + [H], 91.7
N-H: CC(C)(C)CC=CCC[NH] + [H], 100.3
C-C: [CH2]C(C)(C)C + [CH]=CCCN, 101.7
C-C: [CH]=CCC(C)(C)C + [CH2]CN, 102.0
C-H: [CH2]C(C)(C)CC=CCCN + [H], 102.2
C-H: CC(C)(C)C[C]=CCCN + [H], 107.9
C-H: CC(C)(C)CC=[C]CCN + [H], 108.2